**Effects of one substituent (calculated, isolated molecules, 298.15 K, ±0.02 eV)**

Deprotonation enthalpy:

substituent,molecule,product,deprotonation enthalpy (eV)
carbamoyl,CC(CC(N)=O)[N+](=O)[O-],C[C-](CC(N)=O)[N+](=O)[O-],14.778
amino,CC(CN)[N+](=O)[O-],C[C-](CN)[N+](=O)[O-],15.298
dimethylamino,CC(CN(C)C)[N+](=O)[O-],C[C-](CN(C)C)[N+](=O)[O-],15.332
tert-butyl,CC(CC(C)(C)C)[N+](=O)[O-],C[C-](CC(C)(C)C)[N+](=O)[O-],15.336
H,CC(C)[N+](=O)[O-],C[C-](C)[N+](=O)[O-],15.519

Proton affinity:

substituent,molecule,product,proton affinity (eV)
carbamoyl,COc1ccc2ccc(C(N)=O)cc2n1,COc1ccc2ccc(C(N)=O)cc2[nH+]1,9.759
acetoxy,COc1ccc2ccc(OC(C)=O)cc2n1,COc1ccc2ccc(OC(C)=O)cc2[nH+]1,9.916
phenyl,COc1ccc2ccc(-c3ccccc3)cc2n1,COc1ccc2ccc(-c3ccccc3)cc2[nH+]1,9.964
isopropyl,COc1ccc2ccc(C(C)C)cc2n1,COc1ccc2ccc(C(C)C)cc2[nH+]1,9.985
amino,COc1ccc2ccc(N)cc2n1,COc1ccc2ccc(N)cc2[nH+]1,10.159